**Reaction energies (calculated, isolated molecules, 298.15 K, ±2 to 4 kJ/mol)**

reaction	type	ΔH (kJ/mol)	Gibbs energy of reaction (kJ/mol)
CC(=O)Nc1cccc(OCOC(C)=O)c1 + methane, C ⇌ ethane, CC + CC(=O)Nc1cccc(OCOC=O)c1	exchange of groups with methane	44	42
CC(=O)Nc1cccc(OCOC(C)=O)c1 + water, O ⇌ acetic acid, CC(=O)O + CC(=O)OCOc1cccc(N)c1	hydrolysis of the C(=O)-N bond	6	0
CC(=O)Nc1cccc(OCOC(C)=O)c1 + nitric acid, O[N+](=O)[O-] ⇌ CC(=O)Nc1cc(OCOC(C)=O)cc([N+](=O)[O-])c1 + water, O	nitration of the aromatic ring with nitric acid	-126	-117
CC(=O)Nc1cccc(OCOC(C)=O)c1 + chlorine, ClCl ⇌ CC(=O)Nc1cccc(OCOC(C)=O)c1Cl + hydrogen chloride, Cl	chlorination of the aromatic ring	-117	-113
CC(=O)COC(=O)c1cccc(C2CC2)c1 + chlorine, ClCl ⇌ CC(=O)COC(=O)c1cccc(C2CC2Cl)c1 + hydrogen chloride, Cl	chlorination of a saturated carbon	-115	-113
CC(=O)COC(=O)c1cccc(C2CC2)c1 + water, O ⇌ CC(=O)CO + O=C(O)c1cccc(C2CC2)c1	hydrolysis of the C(=O)-O bond	3	-7
CC(=O)COC(=O)c1cccc(C2CC2)c1 + hydroxylamine, NO ⇌ CC(COC(=O)c1cccc(C2CC2)c1)=NO + water, O	oxime formation	-42	-38
CC(=O)COC(=O)c1cccc(C2CC2)c1 + chlorine, ClCl ⇌ CC(=O)COC(=O)c1ccc(Cl)c(C2CC2)c1 + hydrogen chloride, Cl	chlorination of the aromatic ring	-120	-119
C=Cc1cccc(NCC(=O)O)c1 + 1,3-butadiene, C=CC=C ⇌ O=C(O)CNc1cccc(C2CC=CCC2)c1	Diels-Alder reaction with 1,3-butadiene	-157	-93
C=Cc1cccc(NCC(=O)O)c1 + water, O ⇌ O=C(O)CNc1cccc(CCO)c1	addition of water to the C=C bond	-32	16
C=Cc1cccc(NCC(=O)O)c1 + methane, C ⇌ ethylene, C=C + Cc1cccc(NCC(=O)O)c1	exchange of groups with methane	29	24
C=Cc1cccc(NCC(=O)O)c1 + hydrogen bromide, Br ⇌ O=C(O)CNc1cccc(CCBr)c1	addition of hydrogen bromide to the C=C bond	-64	-19
CC(=O)OCSCCc1ccccc1 + nitric acid, O[N+](=O)[O-] ⇌ CC(=O)OCSCCc1ccccc1[N+](=O)[O-] + water, O	nitration of the aromatic ring with nitric acid	-124	-113
CC(=O)OCSCCc1ccccc1 + chlorine, ClCl ⇌ CC(=O)OCSC(Cl)Cc1ccccc1 + hydrogen chloride, Cl	chlorination of a saturated carbon	-127	-123
CC(=O)OCSCCc1ccccc1 + hydrogen peroxide, OO ⇌ CC(=O)OCS(=O)CCc1ccccc1 + water, O	oxidation of the sulfur atom with hydrogen peroxide	-207	-202
CC(=O)OCSCCc1ccccc1 + water, O ⇌ acetic acid, CC(=O)O + OCSCCc1ccccc1	hydrolysis of the C(=O)-O bond	5	-2
CC(=O)CSC[N+](=O)[O-] + chlorine, ClCl ⇌ CC(=O)CSC(Cl)[N+](=O)[O-] + hydrogen chloride, Cl	chlorination of a saturated carbon	-94	-91
CC(=O)CSC[N+](=O)[O-] + hydrogen cyanide, C#N ⇌ CC(O)(C#N)CSC[N+](=O)[O-]	addition of hydrogen cyanide to the carbonyl group	-48	1
CC(=O)CSC[N+](=O)[O-] + methane, C ⇌ acetone, CC(C)=O + CSC[N+](=O)[O-]	exchange of groups with methane	11	-2
CC(=O)CSC[N+](=O)[O-] + hydrogen, [H][H] ⇌ CC(O)CSC[N+](=O)[O-]	hydrogenation of the C=O bond	-64	-24
C=C(C)CC(C)OC(=O)Cc1ccc(Cl)cc1 + hydrogen, [H][H] ⇌ CC(C)CC(C)OC(=O)Cc1ccc(Cl)cc1	hydrogenation of the C=C bond	-112	-76
C=C(C)CC(C)OC(=O)Cc1ccc(Cl)cc1 + chlorine, ClCl ⇌ C=C(C)CC(C)OC(=O)Cc1ccc(Cl)cc1Cl + hydrogen chloride, Cl	chlorination of the aromatic ring	-117	-114
C=C(C)CC(C)OC(=O)Cc1ccc(Cl)cc1 + 1,3-butadiene, C=CC=C ⇌ CC(CC1(C)CC=CCC1)OC(=O)Cc1ccc(Cl)cc1	Diels-Alder reaction with 1,3-butadiene	-150	-85
C=C(C)CC(C)OC(=O)Cc1ccc(Cl)cc1 + nitric acid, O[N+](=O)[O-] ⇌ C=C(C)CC(C)OC(=O)Cc1ccc(Cl)c([N+](=O)[O-])c1 + water, O	nitration of the aromatic ring with nitric acid	-98	-90
CC(=O)COC(=O)Cc1ccc(C(F)(F)F)cc1 + hydroxylamine, NO ⇌ CC(COC(=O)Cc1ccc(C(F)(F)F)cc1)=NO + water, O	oxime formation	-48	-38
CC(=O)COC(=O)Cc1ccc(C(F)(F)F)cc1 + chlorine, ClCl ⇌ CC(=O)COC(=O)C(Cl)c1ccc(C(F)(F)F)cc1 + hydrogen chloride, Cl	chlorination of a saturated carbon	-104	-100
CC(=O)COC(=O)Cc1ccc(C(F)(F)F)cc1 + hydrogen, [H][H] ⇌ CC(O)COC(=O)Cc1ccc(C(F)(F)F)cc1	hydrogenation of the C=O bond	-69	-31
CC(=O)COC(=O)Cc1ccc(C(F)(F)F)cc1 + hydrogen cyanide, C#N ⇌ CC(O)(C#N)COC(=O)Cc1ccc(C(F)(F)F)cc1	addition of hydrogen cyanide to the carbonyl group	-51	-2
C#CCCC(=O)NO + chlorine, ClCl ⇌ C#CCC(Cl)C(=O)NO + hydrogen chloride, Cl	chlorination of a saturated carbon	-114	-111
C#CCCC(=O)NO + methane, C ⇌ acetylene, C#C + CCCC(=O)NO	exchange of groups with methane	29	29
C#CCCC(=O)NO + chlorine, ClCl ⇌ C#CC(Cl)CC(=O)NO + hydrogen chloride, Cl	chlorination of a saturated carbon	-109	-107
C#CCCC(=O)NO + methane, C ⇌ propyne, C#CC + CCC(=O)NO	exchange of groups with methane	10	4
C=C(C)C(C)Cl + hydrogen bromide, Br ⇌ CC(Cl)C(C)(C)Br	addition of hydrogen bromide to the C=C bond	-78	-30
C=C(C)C(C)Cl + methane, C ⇌ isobutene, C=C(C)C + chloroethane, CCCl	exchange of groups with methane	17	10
C=C(C)C(C)Cl + water, O ⇌ CC(Cl)C(C)(C)O	addition of water to the C=C bond	-59	-9
C=C(C)C(C)Cl + water, O ⇌ CC(Cl)C(C)CO	addition of water to the C=C bond	-33	16
CSC1COC(O)C1 + hydrogen peroxide, OO ⇌ CS(=O)C1COC(O)C1 + water, O	oxidation of the sulfur atom with hydrogen peroxide	-222	-213
CSC1COC(O)C1 ⇌ CSC1COC(=O)C1 + hydrogen, [H][H]	loss of hydrogen from the alcohol	18	-15
CSC1COC(O)C1 + chlorine, ClCl ⇌ CSC1COC(O)(Cl)C1 + hydrogen chloride, Cl	chlorination of a saturated carbon	-142	-138
CSC1COC(O)C1 + chlorine, ClCl ⇌ CSC1CC(O)OC1Cl + hydrogen chloride, Cl	chlorination of a saturated carbon	-139	-133
CC#Cc1cccc(-c2ccc(N)cc2)c1 + chlorine, ClCl ⇌ Nc1ccc(-c2cccc(C#CCCl)c2)cc1 + hydrogen chloride, Cl	chlorination of a saturated carbon	-101	-96
CC#Cc1cccc(-c2ccc(N)cc2)c1 + chlorine, ClCl ⇌ CC#Cc1cc(-c2ccc(N)cc2)ccc1Cl + hydrogen chloride, Cl	chlorination of the aromatic ring	-121	-118
CC#Cc1cccc(-c2ccc(N)cc2)c1 + nitric acid, O[N+](=O)[O-] ⇌ CC#Cc1cccc(-c2ccc(N)cc2)c1[N+](=O)[O-] + water, O	nitration of the aromatic ring with nitric acid	-105	-99
CC#Cc1cccc(-c2ccc(N)cc2)c1 + methane, C ⇌ C#Cc1cccc(-c2ccc(N)cc2)c1 + ethane, CC	exchange of groups with methane	30	30